**Computed proton affinities (isolated molecules, 298.15 K, ±1.9 kJ/mol)**

COC(=O)C1C=C1c1ccc(C(F)(F)F)cc1

ion formed: atom | proton affinity (kJ/mol)
COC(=[OH+])C1C=C1c1ccc(C(F)(F)F)cc1: O | 863.0

COC1=CC1C(N)=O

COC1=CC1C(N)=[OH+]: O | 918.0

COC1=CC1CCl

C[OH+]C1=CC1CCl: O | 747.0